**Geometry and vibrations of C=CC[C@H]1CC[C@H](CC#N)C1, C10H15N (computed, isolated molecules, Å, at the energy minimum)**

26
C=CC[C@H]1CC[C@H](CC#N)C1 C10H15N
H 0.680 1.497 -2.684
H -1.193 -0.877 -2.081
C 1.632 1.250 2.163
H -0.262 1.371 -0.244
H -0.952 1.014 2.241
C 1.347 -0.144 2.509
C -0.589 0.340 -0.415
C 0.484 -0.608 0.131
C 0.903 -0.378 -3.577
N 1.826 2.349 1.859
H -2.220 -0.902 0.241
H 0.124 -1.768 1.931
C -1.132 -0.003 1.884
H -1.722 0.799 -2.173
C 0.215 -0.719 1.651
C -1.777 0.064 0.503
H 1.087 -0.184 3.567
H -2.558 0.820 0.430
H 1.495 -0.263 -0.091
H 0.370 -1.586 -0.342
H -1.745 -0.509 2.628
C 0.298 0.483 -2.760
H 0.551 -1.397 -3.675
H 2.263 -0.719 2.372
C -0.882 0.155 -1.899
H 1.758 -0.087 -4.170

Frequencies (harmonic, cm-1): 33, 58, 72, 105, 138, 158, 221, 295, 351, 374, 377, 412, 434, 525, 586, 632, 677, 784, 849, 869, 897, 907, 921, 933, 946, 958, 990, 1016, 1022, 1060, 1081, 1116, 1124, 1135, 1162, 1222, 1235, 1253, 1279, 1294, 1303, 1316, 1327, 1329, 1348, 1356, 1370, 1389, 1406, 1459, 1479, 1486, 1491, 1497, 1512, 1694, 2294, 3014, 3016, 3027, 3038, 3040, 3054, 3062, 3065, 3093, 3097, 3104, 3105, 3138, 3145, 3234
Zero-point energy: 603 kJ/mol
Entropy at 298.15 K (vibrations below 60 cm^-1 counted as 60): 443.1 J/(mol K)
Rotational constants (GHz): 1.624, 0.687, 0.584